Computed forces (±0.009 eV/Å), one bond to hydrogen stretched or pressed. Atoms in the order of the SMILES, hydrogens last

molecule                      bond    relaxed length (Å)  length (Å)  force on H, away from its neighbour (eV/Å)  energy above the relaxed shape (eV)
CC(=O)N[C@@H](OC(C)=O)C(=O)O  C1–H14  1.084               0.997       3.832                                       0.153